A distorted molecule, computed positions (Å), displacements from the relaxed shape (Å), forces (eV/Å, ±0.009) and work on the way back, half of force times distance (eV). Atoms in the order of the SMILES, hydrogens last

# O=C(/C=C\c1cccs1)OCC(F)F

atom x y z dx dy dz Fx Fy Fz work
O1 -0.174 -0.699 -0.898 -0.069 -0.078 -0.049 0.341 2.449 0.235 0.113
C2 -0.098 0.525 -1.003 -0.028 -0.053 -0.007 0.474 0.420 0.288 0.019
C3 0.479 1.648 -0.064 0.050 0.051 0.005 -1.214 -2.219 -1.901 0.092
C4 0.991 1.453 1.151 0.065 0.022 -0.024 -0.612 -1.124 1.007 0.044
C5 1.147 0.300 2.059 -0.006 0.026 0.046 -1.462 -2.193 -4.541 0.129
C6 0.948 -1.117 1.834 -0.031 -0.032 -0.011 1.092 1.315 1.125 0.044
C7 1.379 -1.899 2.958 0.023 -0.069 -0.027 -0.558 4.624 -0.535 0.159
C8 1.769 -0.986 3.939 -0.043 0.056 -0.070 0.876 -3.117 2.417 0.191
S9 1.754 0.621 3.519 -0.033 0.015 -0.071 0.973 0.579 2.746 0.109
O10 -0.558 1.163 -2.148 -0.034 -0.019 -0.026 1.422 0.559 2.965 0.068
C11 -1.004 0.292 -3.086 0.004 -0.012 0.044 -2.383 0.354 -1.757 0.046
C12 -2.447 -0.157 -2.791 -0.035 0.002 0.033 4.385 -3.514 -0.300 0.085
F13 -2.809 -0.955 -3.802 0.011 -0.006 0.048 -0.586 -0.659 -1.587 0.039
F14 -3.216 0.812 -2.703 0.032 -0.094 0.066 -3.549 4.503 0.231 0.261
H15 0.362 2.644 -0.484 -0.006 0.038 -0.035 0.134 -0.292 0.154 0.009
H16 1.192 2.342 1.685 -0.022 -0.019 0.031 0.530 1.123 0.294 0.012
H17 0.629 -1.494 0.902 0.033 0.014 -0.032 -0.382 -0.219 -0.664 -0.003
H18 1.297 -2.913 3.130 0.003 -0.008 0.082 -0.069 -1.810 0.039 -0.009
H19 2.076 -1.393 4.952 -0.084 -0.042 -0.029 -0.286 1.160 -1.260 -0.006
H20 -0.375 -0.525 -3.243 -0.013 0.039 -0.012 0.914 -1.389 -0.015 0.033
H21 -1.042 0.880 -3.996 -0.016 -0.002 0.055 -0.164 -0.056 -0.365 0.009
H22 -2.522 -0.782 -1.945 -0.022 -0.066 -0.051 0.124 -0.495 1.426 0.021

Sum of the work: 1.464 eV. Energy above the relaxed shape: 1.426 eV